Calculated bond strengths (gas phase, 298.15 K, ±0.02 eV)

C#CCC=CC(C)(C)C:

bond: radicals formed, bond dissociation enthalpy (eV)
- C-C: C#CCC=C[C](C)C + [CH3], 3.192
- C-H: C#C[CH]C=CC(C)(C)C + [H], 3.405
- C-C: C#C[CH2] + [CH]=CC(C)(C)C, 3.869
- C-C: [CH]=CCC#C + C[C](C)C, 4.289
- C-H: C#CCC=CC([CH2])(C)C + [H], 4.440
- C-H: C#CCC=[C]C(C)(C)C + [H], 4.718
- C-H: C#CC[C]=CC(C)(C)C + [H], 4.734
- C-C: [C]#C + [CH2]C=CC(C)(C)C, 4.796
- C-H: [C]#CCC=CC(C)(C)C + [H], 5.780

COC(=O)CC(=O)OCC#N:

- C-O: COC(=O)CC([O])=O + [CH2]C#N, 3.370
- C-C: CO[C]=O + [CH2]C(=O)OCC#N, 3.785
- C-C: [CH2]C(=O)OC + N#CCO[C]=O, 3.873
- C-O: [CH3] + N#CCOC(=O)CC([O])=O, 3.899
- C-H: COC(=O)CC(=O)O[CH]C#N + [H], 3.944
- C-H: COC(=O)[CH]C(=O)OCC#N + [H], 4.204
- C-H: [CH2]OC(=O)CC(=O)OCC#N + [H], 4.341
- C-O: COC(=O)C[C]=O + N#CC[O], 4.350
- C-O: C[O] + N#CCOC(=O)C[C]=O, 4.377
- C-C: [CH2]OC(=O)CC(=O)OC + [C]#N, 4.971

O=Cc1ccc(B(O)O)nn1:

- C-C: [CH]=O + OB(O)c1cc[c]nn1, 3.872
- C-H: O=[C]c1ccc(B(O)O)nn1 + [H], 3.907
- C-H: O=Cc1[c]cc(B(O)O)nn1 + [H], 4.821
- C-H: O=Cc1c[c]c(B(O)O)nn1 + [H], 4.871
- C-B: O=Cc1cc[c]nn1 + O[B]O, 4.889
- O-H: [O]B(O)c1ccc(C=O)nn1 + [H], 5.033
- B-O: O=Cc1ccc([B]O)nn1 + [OH], 6.496

CS(=O)(=O)CC(Br)S(C)(=O)=O:

- C-Br: CS(=O)(=O)[CH]CS(C)(=O)=O + [Br], 2.764
- C-S: CS(=O)(=O)C[CH]Br + C[S](=O)=O, 2.772
- C-S: C[S](=O)=O + [CH2]C(Br)S(C)(=O)=O, 2.951
- C-S: [CH3] + CS(=O)(=O)C(Br)C[S](=O)=O, 3.130
- C-S: CS(=O)(=O)CC(Br)[S](=O)=O + [CH3], 3.214
- C-C: [CH2]S(C)(=O)=O + CS(=O)(=O)[CH]Br, 3.903
- C-H: CS(=O)(=O)C[C](Br)S(C)(=O)=O + [H], 4.065
- C-H: CS(=O)(=O)[CH]C(Br)S(C)(=O)=O + [H], 4.299
- C-H: [CH2]S(=O)(=O)CC(Br)S(C)(=O)=O + [H], 4.521
- C-H: [CH2]S(=O)(=O)C(Br)CS(C)(=O)=O + [H], 4.544

CC(=O)Nc1cc2ccc(Cl)cc2o1:

- C-N: C[C]=O + [NH]c1cc2ccc(Cl)cc2o1, 3.122
- N-H: CC(=O)[N]c1cc2ccc(Cl)cc2o1 + [H], 3.760
- C-C: [CH3] + O=[C]Nc1cc2ccc(Cl)cc2o1, 3.901
- C-Cl: CC(=O)Nc1cc2cc[c]cc2o1 + [Cl], 4.204
- C-H: [CH2]C(=O)Nc1cc2ccc(Cl)cc2o1 + [H], 4.233
- C-H: CC(=O)Nc1cc2[c]cc(Cl)cc2o1 + [H], 4.937
- C-H: CC(=O)Nc1cc2c[c]c(Cl)cc2o1 + [H], 4.976
- C-H: CC(=O)Nc1cc2ccc(Cl)[c]c2o1 + [H], 5.059
- C-N: CC([NH])=O + Clc1ccc2c[c]oc2c1, 5.154
- C-H: CC(=O)Nc1[c]c2ccc(Cl)cc2o1 + [H], 5.284

COP(=O)(CC=CCN)OC:

- C-N: [CH2]C=CCP(=O)(OC)OC + [NH2], 3.071
- C-H: COP(=O)(CC=C[CH]N)OC + [H], 3.246
- C-P: CO[P](=O)OC + [CH2]C=CCN, 3.385
- C-H: COP(=O)([CH]C=CCN)OC + [H], 3.795
- C-O: [CH3] + COP([O])(=O)CC=CCN, 3.926
- C-C: [CH]=CCP(=O)(OC)OC + [CH2]N, 4.093
- C-H: [CH2]OP(=O)(CC=CCN)OC + [H], 4.326
- N-H: COP(=O)(CC=CC[NH])OC + [H], 4.334
- C-C: [CH2]P(=O)(OC)OC + [CH]=CCN, 4.438
- C-H: COP(=O)(C[C]=CCN)OC + [H], 4.636
- C-H: COP(=O)(CC=[C]CN)OC + [H], 4.672
- O-P: C[O] + CO[P](=O)CC=CCN, 4.744

N#Cc1cc(C(N)=O)n[nH]1:

- C-N: N#Cc1cc([C]=O)n[nH]1 + [NH2], 4.475
- C-C: N#Cc1c[c]n[nH]1 + N[C]=O, 4.698
- N-H: N#CC1=CC(C(N)=O)=N[N]1 + [H], 4.711
- N-H: N#Cc1cc(C([NH])=O)n[nH]1 + [H], 5.043
- C-H: N#Cc1[c]c(C(N)=O)n[nH]1 + [H], 5.365
- C-C: [C]#N + NC(=O)c1c[c][nH]n1, 5.958

C=C(C=CF)B(O)O:

- C-H: C=C([C]=CF)B(O)O + [H], 4.435
- C-B: C=[C]C=CF + O[B]O, 4.590
- C-H: [CH]=C(C=CF)B(O)O + [H], 4.777
- C-C: C=[C]B(O)O + [CH]=CF, 4.783
- C-H: C=C(C=[C]F)B(O)O + [H], 4.842
- O-H: C=C(C=CF)B([O])O + [H], 5.031
- C-F: [CH]=CC(=C)B(O)O + [F], 5.264
- B-O: C=C([B]O)C=CF + [OH], 6.419